Computed conformers (isolated molecules, atoms numbered as in the SMILES, hydrogens last, ±0.004 eV)

**O=Cc1cnc2cocc2n1**

conformer: shape, relative energy (eV)
1: O1-C2-C3-C4 0°, 0.000
2: O1-C2-C3-C4 178°, 0.228

**O=Cc1cncc([C@@H](CBr)c2cnnc(CCO)c2)c1**

1: O1-C2-C3-C4 178°; C6-C7-C8-C9 91°; C7-C8-C9-Br10 -175°; C7-C8-C11-C12 93°; N14-C15-C16-C17 -99°; hydrogen bond O18-H···O1 2.06 Å, 0.000
2: O1-C2-C3-C4 -179°; C6-C7-C8-C9 86°; C7-C8-C9-Br10 60°; C7-C8-C11-C12 52°; N14-C15-C16-C17 23°; hydrogen bond O18-H···N14 2.08 Å, 0.135
3: O1-C2-C3-C4 -179°; C6-C7-C8-C9 -68°; C7-C8-C9-Br10 -66°; C7-C8-C11-C12 -93°; N14-C15-C16-C17 -20°; hydrogen bond O18-H···N14 2.09 Å, 0.152
4: O1-C2-C3-C4 -1°; C6-C7-C8-C9 -28°; C7-C8-C9-Br10 -170°; C7-C8-C11-C12 129°; N14-C15-C16-C17 17°; hydrogen bond O18-H···N14 2.09 Å, 0.175

**O=Cc1cncc(CCO)c1**

1: O1-C2-C3-C4 179°; C6-C7-C8-C9 -92°; C7-C8-C9-O10 64°; C8-C9-O10-H19 -69°, 0.000
2: O1-C2-C3-C4 -179°; C6-C7-C8-C9 92°; C7-C8-C9-O10 180°; C8-C9-O10-H19 -178°, 0.025

**O=Cc1cncc([N+](=O)[O-])n1**

1: O1-C2-C3-C4 0°; C6-C7-N8-O9 0°, 0.000
2: O1-C2-C3-C4 -179°; C6-C7-N8-O9 180°, 0.180

**O=Cc1cncc2nccc(CCO)c12**

1: O1-C2-C3-C4 152°; C10-C11-C12-C13 -72°; C11-C12-C13-O14 -52°; C12-C13-O14-H25 -51°; hydrogen bond O14-H···O1 1.91 Å, 0.000
2: O1-C2-C3-C4 -157°; C10-C11-C12-C13 85°; C11-C12-C13-O14 165°; C12-C13-O14-H25 -72°; hydrogen bond O14-H···O1 2.29 Å, 0.019
3: O1-C2-C3-C4 -154°; C10-C11-C12-C13 79°; C11-C12-C13-O14 -72°; C12-C13-O14-H25 169°, 0.051
4: O1-C2-C3-C4 143°; C10-C11-C12-C13 99°; C11-C12-C13-O14 66°; C12-C13-O14-H25 -174°, 0.070
5: O1-C2-C3-C4 38°; C10-C11-C12-C13 77°; C11-C12-C13-O14 62°; C12-C13-O14-H25 -175°, 0.111

**O=Cc1cnccc1C(F)F**

1: O1-C2-C3-C4 175°; C7-C8-C9-F10 104°, 0.000
2: O1-C2-C3-C4 0°; C7-C8-C9-F10 121°, 0.068
3: O1-C2-C3-C4 -180°; C7-C8-C9-F10 120°, 0.189